# Electron affinities of radicals (computed, isolated molecules, 298.15 K, from a machine-learned potential, ±1.9 kJ/mol)

radical: anion, electron affinity (kJ/mol)
[O]N=Cc1ccco1: [O-]N=Cc1ccco1, 184